Distorted molecules: calculated positions (Å) and forces (eV/Å, ±0.009); atoms in the order of the SMILES, hydrogens last

# COC(=O)[C@@H]1CCC=C[C@@H]1OC

Energy above the relaxed shape: 1.205 eV

Positions:
C1 2.275 2.726 1.062
O2 1.076 1.931 1.068
C3 0.593 1.645 -0.171
O4 0.996 2.063 -1.264
C5 -0.541 0.627 -0.116
C6 -0.980 0.219 1.295
C7 -2.314 -0.629 1.189
C8 -2.203 -1.583 0.072
C9 -1.382 -1.537 -0.992
C10 -0.264 -0.530 -1.001
O11 1.007 -1.084 -0.626
C12 1.639 -1.953 -1.460
H13 2.532 2.878 2.028
H14 3.053 2.339 0.490
H15 2.010 3.649 0.526
H16 -1.430 1.181 -0.518
H17 -1.152 1.006 2.048
H18 -0.138 -0.483 1.721
H19 -2.397 -1.157 2.169
H20 -3.143 0.032 1.033
H21 -2.988 -2.385 0.038
H22 -1.343 -2.321 -1.706
H23 -0.150 -0.084 -1.962
H24 0.986 -2.751 -1.500
H25 1.718 -1.425 -2.379
H26 2.590 -2.206 -1.012

Forces:
C1 -2.574 1.300 -2.730
O2 0.375 -0.340 -1.345
C3 0.446 -0.393 -1.446
O4 -0.261 -0.281 2.661
C5 -1.410 2.097 1.742
C6 0.670 -2.247 0.945
C7 2.547 0.349 1.072
C8 -1.601 -1.839 -1.359
C9 0.702 0.692 1.880
C10 0.693 -0.853 -0.561
O11 -1.027 2.392 3.040
C12 0.149 0.930 -0.068
H13 0.707 0.489 2.839
H14 1.180 -1.341 -0.804
H15 0.236 0.077 0.563
H16 0.692 -0.439 -0.156
H17 0.360 0.001 -0.742
H18 -1.589 1.275 -0.644
H19 -0.396 0.305 -0.821
H20 -0.635 0.319 0.088
H21 0.769 0.698 0.150
H22 -0.290 -0.440 -0.569
H23 0.152 0.077 -1.248
H24 -0.701 -2.524 -0.879
H25 0.651 -0.206 -1.449
H26 0.154 -0.098 -0.160

# CC(=O)NCC(=S)C1CCC1

Energy above the relaxed shape: 1.538 eV

Positions:
C1 2.072 1.895 1.599
C2 1.586 1.482 0.277
O3 2.468 0.732 -0.441
N4 0.443 1.795 -0.252
C5 -0.082 1.392 -1.534
C6 -0.988 0.237 -1.413
S7 -2.422 0.313 -2.153
C8 -0.491 -0.926 -0.692
C9 -0.842 -0.972 0.867
C10 -0.936 -2.472 0.740
C11 -1.220 -2.283 -0.761
H12 2.069 1.075 2.350
H13 3.044 2.329 1.589
H14 1.331 2.740 2.022
H15 -0.202 2.380 0.387
H16 -0.561 2.211 -1.946
H17 0.794 1.173 -2.095
H18 0.567 -0.996 -0.862
H19 -1.687 -0.419 1.170
H20 -0.006 -0.578 1.571
H21 -1.771 -2.975 1.298
H22 -0.053 -2.973 1.089
H23 -0.685 -2.968 -1.453
H24 -2.277 -2.163 -1.034

Forces:
C1 -3.122 1.972 2.463
C2 6.525 -4.641 -3.774
O3 -3.796 2.873 2.718
N4 -3.360 2.703 2.641
C5 1.301 -0.334 1.359
C6 -0.689 -0.096 -0.863
S7 -0.619 -0.027 -0.182
C8 -1.153 -0.122 1.306
C9 3.737 1.083 1.025
C10 -2.690 -0.870 0.953
C11 1.613 -0.681 -1.046
H12 -0.094 0.397 -0.764
H13 0.683 0.136 -0.423
H14 1.569 -1.720 -0.614
H15 1.374 -1.395 -1.622
H16 -1.019 1.488 -0.894
H17 0.692 -0.557 -0.777
H18 0.631 -0.218 0.227
H19 -1.387 0.306 -0.185
H20 -1.110 -0.679 -1.182
H21 0.613 0.561 -0.387
H22 0.662 -0.174 -0.594
H23 -0.735 0.154 0.318
H24 0.378 -0.157 0.299

# Cc1ccc(CC(=O)O/N=C/C(N)=O)cc1

Energy above the relaxed shape: 9.942 eV

Positions:
C1 -0.354 -4.471 -1.335
C2 0.183 -3.143 -0.602
C3 1.261 -2.363 -0.994
C4 1.741 -1.228 -0.408
C5 0.863 -0.897 0.630
C6 1.360 0.269 1.540
C7 0.394 1.237 1.630
O8 -0.336 1.184 2.420
O9 0.619 1.966 0.544
N10 -0.668 3.120 0.321
C11 -0.491 3.681 -0.728
C12 -1.455 4.659 -0.980
N13 -2.474 4.795 -0.031
O14 -1.301 5.182 -2.010
C15 0.283 -1.824 1.348
C16 -0.242 -2.809 0.556
H17 -1.352 -4.724 -1.355
H18 0.318 -5.378 -0.945
H19 -0.097 -4.336 -2.371
H20 1.392 -2.498 -2.124
H21 2.221 -0.556 -0.932
H22 1.714 -0.305 2.744
H23 2.474 0.589 1.016
H24 0.244 3.507 -1.544
H25 -2.401 4.244 0.881
H26 -3.044 5.290 -0.321
H27 -0.137 -1.594 2.542
H28 -0.900 -3.561 0.938

Forces:
C1 5.174 0.688 0.784
C2 1.165 -2.453 -4.264
C3 0.368 -1.168 -6.299
C4 -5.428 -3.235 1.371
C5 6.122 4.282 3.050
C6 9.108 -5.399 0.361
C7 8.467 1.285 -8.776
O8 -12.256 1.330 11.010
O9 -2.948 3.945 -1.858
N10 2.176 -4.651 4.886
C11 3.358 -1.188 -2.733
C12 -2.779 -0.401 3.413
N13 14.039 -11.135 5.478
O14 -0.903 3.406 -4.075
C15 -4.997 -0.642 4.152
C16 -3.233 -2.591 5.856
H17 -2.216 -0.090 0.865
H18 -1.638 1.877 -0.781
H19 0.324 -0.157 -0.551
H20 1.144 -0.053 1.512
H21 2.883 3.172 -2.268
H22 -1.263 2.168 -3.666
H23 -3.186 -0.443 1.735
H24 -0.316 0.017 0.947
H25 -0.504 1.442 -2.252
H26 -13.128 10.722 -5.037
H27 1.247 -0.788 -3.840
H28 -0.780 0.063 0.979

# C=C[C@H](C[C@H](C=C)C(C)=O)N(C)C

Energy above the relaxed shape: 6.932 eV

Positions:
C1 1.420 2.744 -1.670
C2 0.331 1.910 -1.864
C3 -0.157 0.792 -1.072
C4 0.512 1.091 0.541
C5 -0.259 0.039 1.508
C6 0.135 0.373 3.034
C7 -0.666 0.636 3.941
C8 0.309 -1.391 1.275
C9 -0.698 -2.342 1.276
O10 1.636 -1.583 1.163
N11 -0.170 -0.516 -1.506
C12 1.110 -0.964 -1.888
C13 -1.251 -0.830 -2.331
H14 1.931 2.739 -0.745
H15 1.732 3.389 -2.425
H16 -0.136 1.923 -2.961
H17 -1.322 1.132 -0.785
H18 1.474 0.728 0.524
H19 0.407 2.098 0.748
H20 -1.206 0.146 1.347
H21 1.076 0.484 3.066
H22 -0.552 0.892 4.712
H23 -1.762 0.698 3.641
H24 -1.576 -2.355 0.579
H25 -0.284 -3.436 1.238
H26 -1.348 -2.355 2.238
H27 1.836 -0.676 -1.110
H28 1.354 -0.476 -2.859
H29 0.944 -2.083 -1.934
H30 -1.278 -1.890 -2.371
H31 -2.155 -0.370 -1.920
H32 -1.031 -0.263 -3.265

Forces:
C1 -2.935 -2.470 0.227
C2 1.737 1.261 -4.293
C3 -2.765 4.159 6.197
C4 -3.459 -4.650 -1.969
C5 8.046 1.091 1.698
C6 -2.550 -1.868 -7.302
C7 -9.705 -4.467 -15.264
C8 6.523 3.690 -0.902
C9 -3.436 -6.705 1.346
O10 -6.659 0.562 0.639
N11 0.366 0.471 2.928
C12 0.038 -1.293 -0.700
C13 -0.076 1.612 -1.145
H14 0.555 0.028 0.712
H15 0.322 1.022 -1.005
H16 0.947 0.281 2.218
H17 2.534 -1.012 -0.862
H18 2.451 -0.209 0.020
H19 -0.363 1.794 0.625
H20 -5.826 0.042 -0.722
H21 7.050 0.342 0.824
H22 3.676 6.212 19.301
H23 1.182 -0.474 0.492
H24 1.292 0.824 -0.173
H25 -0.564 1.917 -0.025
H26 1.459 0.450 -0.918
H27 -0.184 -0.440 -0.492
H28 0.467 -0.747 0.224
H29 1.186 1.076 -0.367
H30 -0.524 -0.881 -0.825
H31 -0.009 -0.517 0.007
H32 -0.779 -1.101 -0.492

# C#C[C@@H]1CC[C@@H](c2ccc(F)cc2)C1

Energy above the relaxed shape: 5.752 eV

Positions:
C1 -3.127 2.749 0.824
C2 -2.605 2.129 -0.066
C3 -2.091 1.196 -1.101
C4 -2.322 -0.209 -0.924
C5 -1.482 -0.732 0.163
C6 -0.356 0.163 0.310
C7 1.009 -0.437 0.508
C8 1.497 -1.307 -0.701
C9 2.684 -1.849 -0.633
C10 3.487 -1.529 0.455
F11 4.800 -2.062 0.373
C12 3.305 -0.747 1.483
C13 1.808 -0.112 1.503
C14 -0.415 1.334 -0.882
H15 -3.726 3.282 1.649
H16 -2.338 1.646 -1.910
H17 -2.116 -0.653 -1.956
H18 -3.510 -0.286 -0.802
H19 -1.215 -1.791 0.006
H20 -2.005 -0.762 1.172
H21 -0.460 0.673 1.222
H22 0.699 -1.515 -1.368
H23 2.963 -2.637 -1.479
H24 3.749 -0.617 2.179
H25 1.415 0.538 2.188
H26 0.006 0.959 -1.742
H27 0.007 2.196 -0.439

Forces:
C1 -1.696 1.456 2.252
C2 -0.454 -1.284 -0.005
C3 5.111 2.699 6.190
C4 -4.613 -1.677 -2.482
C5 -1.721 -2.831 1.963
C6 3.190 2.394 -0.906
C7 -0.386 -1.678 -5.239
C8 -3.322 2.697 3.957
C9 1.313 -2.935 -2.983
C10 4.392 -1.643 -0.847
F11 -1.399 0.130 -0.010
C12 -15.561 0.204 -12.987
C13 4.941 -2.874 -1.037
C14 -3.573 -3.293 2.985
H15 1.583 -1.123 -1.977
H16 -1.582 2.073 -5.873
H17 -0.069 0.057 1.429
H18 2.457 -0.512 -0.022
H19 0.065 0.422 -0.170
H20 0.169 0.060 -1.346
H21 -0.605 1.271 1.063
H22 -0.068 -0.309 -0.958
H23 0.007 1.898 2.184
H24 10.513 2.728 14.763
H25 -0.190 1.452 2.178
H26 1.415 -0.508 -1.923
H27 0.079 1.126 -0.199

# C[Si](C)(C)/C=C\C(=O)COC(F)(F)F

Energy above the relaxed shape: 4.857 eV

Positions:
C1 1.635 1.073 -1.338
Si2 -0.264 1.350 -1.311
C3 -0.916 1.511 -2.920
C4 -0.641 2.878 -0.168
C5 -1.151 -0.033 -0.527
C6 -1.155 -0.910 0.469
C7 -0.019 -0.556 1.557
O8 0.461 0.613 1.498
C9 0.194 -1.384 2.626
O10 -0.012 -2.788 2.384
C11 0.896 -3.424 1.801
F12 1.781 -3.783 2.670
F13 0.465 -4.593 1.392
F14 1.439 -2.823 0.793
H15 1.709 0.040 -1.943
H16 2.061 0.945 -0.482
H17 1.992 1.912 -2.011
H18 -0.685 0.832 -3.698
H19 -0.415 2.418 -3.514
H20 -2.120 1.730 -3.069
H21 -0.253 3.029 0.664
H22 -0.109 3.763 -0.775
H23 -1.771 3.088 -0.202
H24 -2.043 -0.442 -1.222
H25 -1.649 -1.653 0.822
H26 -0.540 -1.191 3.538
H27 1.193 -1.397 3.039

Forces:
C1 -3.840 -0.822 -7.762
Si2 2.252 1.071 4.567
C3 -2.912 3.902 -4.523
C4 -3.516 0.793 -10.328
C5 -4.090 -3.291 -2.446
C6 7.062 5.742 1.512
C7 -2.020 6.035 -5.312
O8 -0.472 -3.246 0.605
C9 0.305 -3.613 6.169
O10 -5.113 2.616 0.979
C11 1.241 -3.171 -0.692
F12 3.519 0.149 1.898
F13 -1.563 -1.161 -1.363
F14 1.118 1.228 -1.402
H15 0.207 2.214 1.074
H16 2.644 -0.290 5.100
H17 0.191 -1.075 0.970
H18 0.157 -1.641 -0.228
H19 -1.018 -1.147 1.675
H20 3.035 -0.549 0.747
H21 3.175 0.271 7.755
H22 -1.392 -1.454 0.759
H23 1.664 -0.113 0.229
H24 1.602 1.323 0.938
H25 -4.007 -4.793 0.949
H26 1.413 -0.003 -2.039
H27 0.357 1.024 0.170